Conformers (computed, isolated molecules, atoms numbered as in the SMILES, hydrogens last, ±0.1 kcal/mol)

C=C[C@H](OC/C=C/C(C)=O)c1ccc(C#N)cc1:

{"conformer": "1", "shape": "C1-C2-C3-O4 131°; C2-C3-O4-C5 165°; C3-O4-C5-C6 176°; O4-C5-C6-C7 -1°; C6-C7-C8-C9 180°", "delta_e_kcal_per_mol": 0.00}
{"conformer": "2", "shape": "C1-C2-C3-O4 -1°; C2-C3-O4-C5 168°; C3-O4-C5-C6 178°; O4-C5-C6-C7 -2°; C6-C7-C8-C9 178°", "delta_e_kcal_per_mol": 0.05}
{"conformer": "3", "shape": "C1-C2-C3-O4 -122°; C2-C3-O4-C5 70°; C3-O4-C5-C6 179°; O4-C5-C6-C7 1°; C6-C7-C8-C9 0°", "delta_e_kcal_per_mol": 0.08}
{"conformer": "4", "shape": "C1-C2-C3-O4 -126°; C2-C3-O4-C5 167°; C3-O4-C5-C6 171°; O4-C5-C6-C7 -3°; C6-C7-C8-C9 -1°", "delta_e_kcal_per_mol": 0.44}
{"conformer": "5", "shape": "C1-C2-C3-O4 -121°; C2-C3-O4-C5 71°; C3-O4-C5-C6 176°; O4-C5-C6-C7 133°; C6-C7-C8-C9 2°", "delta_e_kcal_per_mol": 0.50}

C=C[C@H](OC/C=C\C(C)=O)c1ccc(C#N)cc1:

{"conformer": "1", "shape": "C1-C2-C3-O4 -119°; C2-C3-O4-C5 71°; C3-O4-C5-C6 179°; O4-C5-C6-C7 -178°; C6-C7-C8-C9 180°", "delta_e_kcal_per_mol": 0.00}
{"conformer": "2", "shape": "C1-C2-C3-O4 -125°; C2-C3-O4-C5 168°; C3-O4-C5-C6 -180°; O4-C5-C6-C7 -178°; C6-C7-C8-C9 176°", "delta_e_kcal_per_mol": 0.41}
{"conformer": "3", "shape": "C1-C2-C3-O4 -121°; C2-C3-O4-C5 72°; C3-O4-C5-C6 75°; O4-C5-C6-C7 -166°; C6-C7-C8-C9 169°", "delta_e_kcal_per_mol": 0.79}
{"conformer": "4", "shape": "C1-C2-C3-O4 -121°; C2-C3-O4-C5 73°; C3-O4-C5-C6 77°; O4-C5-C6-C7 -170°; C6-C7-C8-C9 173°", "delta_e_kcal_per_mol": 0.79}

CON1CCC(C=O)CC1:

{"conformer": "1", "shape": "C1-O2-N3-C4 122°; C5-C6-C7-O8 -124°; O2 on N3 equatorial; C7 on C6 equatorial", "delta_e_kcal_per_mol": 0.00}
{"conformer": "2", "shape": "C1-O2-N3-C4 121°; C5-C6-C7-O8 119°; O2 on N3 equatorial; C7 on C6 equatorial", "delta_e_kcal_per_mol": 0.34}
{"conformer": "3", "shape": "C1-O2-N3-C4 -123°; C5-C6-C7-O8 -133°; O2 on N3 equatorial; C7 on C6 axial", "delta_e_kcal_per_mol": 0.40}
{"conformer": "4", "shape": "C1-O2-N3-C4 123°; C5-C6-C7-O8 126°; O2 on N3 axial; C7 on C6 equatorial", "delta_e_kcal_per_mol": 1.24}
{"conformer": "5", "shape": "C1-O2-N3-C4 -118°; C5-C6-C7-O8 -6°; O2 on N3 axial; C7 on C6 axial", "delta_e_kcal_per_mol": 1.26}